Calculated forces (±0.9 kJ/mol/Å), one bond to hydrogen stretched or pressed. Atoms in the order of the SMILES, hydrogens last

molecule,bond,relaxed length (Å),length (Å),"force on H, away from its neighbour (kJ/mol/Å)",energy above the relaxed shape (kJ/mol)
CC(C)(C)/C=C\N[N+](=O)[O-],C5–H20,1.084,1.193,-262.9,15.8